Reaction enthalpies from bond strengths, calculated (isolated molecules, 298.15 K, bond dissociation enthalpies in kJ/mol, ±2 kJ/mol)

CCCC(C)CO + CCl (chloromethane) -> C (methane) + CC(CO)CCCCl; broken H-C in CCCC(C)CO 424.2, C-Cl in CCl (chloromethane) 349.7; formed H-C in C (methane) 438.0, C-Cl in CC(CO)CCCCl 355.2; ΔH 773.9 - 793.2 = -19.3 kJ/mol

CCCC(C)Cc1ccccc1 + O (water) -> CC(CCCO)Cc1ccccc1 + [H][H] (hydrogen); broken C-H in CCCC(C)Cc1ccccc1 424.1, O-H in O (water) 496.4; formed C-O in CC(CCCO)Cc1ccccc1 393.6, H-H in [H][H] (hydrogen) 435.4; ΔH 920.5 - 829.0 = 91.5 kJ/mol

CCCC(C)N + OO (hydrogen peroxide) -> O (water) + CCCC(C)(N)O; broken H-C in CCCC(C)N 382.1, O-O in OO (hydrogen peroxide) 209.5; formed H-O in O (water) 496.4, C-O in CCCC(C)(N)O 395.9; ΔH 591.6 - 892.3 = -300.7 kJ/mol

CCCC(C)N(C)C + N (ammonia) -> CN (methylamine) + CCCCN(C)C; broken C-C in CCCC(C)N(C)C 337.3, N-H in N (ammonia) 448.6; formed C-N in CN (methylamine) 352.4, C-H in CCCCN(C)C 385.1; ΔH 785.9 - 737.5 = 48.4 kJ/mol